# Computed bond dissociation enthalpy by substituent (isolated molecules, 298.15 K, from a machine-learned potential, ±0.02 eV)

| substituent | molecule | product | bond dissociation enthalpy (eV) |
| --- | --- | --- | --- |
| vinyl | C=Cc1ncccc1N(C)C | C=Cc1n[c]ccc1N(C)C + [H] | 4.656 |
| cyclopropyl | CN(C)c1cccnc1C1CC1 | CN(C)c1cc[c]nc1C1CC1 + [H] | 4.667 |
| phenyl | CN(C)c1cccnc1-c1ccccc1 | CN(C)c1cc[c]nc1-c1ccccc1 + [H] | 4.670 |
| nitro | CN(C)c1cccnc1[N+](=O)[O-] | CN(C)c1cc[c]nc1[N+](=O)[O-] + [H] | 4.770 |
| acetyl | CC(=O)c1ncccc1N(C)C | CC(=O)c1n[c]ccc1N(C)C + [H] | 4.685 |
| hydroxy | CN(C)c1cccnc1O | CN(C)c1cc[c]nc1O + [H] | 4.686 |
| benzyl | CN(C)c1cccnc1Cc1ccccc1 | CN(C)c1cc[c]nc1Cc1ccccc1 + [H] | 4.659 |
| isopropyl | CC(C)c1ncccc1N(C)C | CC(C)c1n[c]ccc1N(C)C + [H] | 4.655 |
| hydroxymethyl | CN(C)c1cccnc1CO | CN(C)c1cc[c]nc1CO + [H] | 4.718 |
| acetoxy | CC(=O)Oc1ncccc1N(C)C | CC(=O)Oc1n[c]ccc1N(C)C + [H] | 4.734 |
| methylsulfonyl | CN(C)c1cccnc1S(C)(=O)=O | CN(C)c1cc[c]nc1S(C)(=O)=O + [H] | 4.738 |
| cyano | CN(C)c1cccnc1C#N | CN(C)c1cc[c]nc1C#N + [H] | 4.723 |
| carbamoyl | CN(C)c1cccnc1C(N)=O | CN(C)c1cc[c]nc1C(N)=O + [H] | 4.711 |
| trifluoromethyl | CN(C)c1cccnc1C(F)(F)F | CN(C)c1cc[c]nc1C(F)(F)F + [H] | 4.697 |
| H | 3-dimethylaminopyridine, CN(C)c1cccnc1 | CN(C)c1cc[c]nc1 + [H] | 4.696 |
| methyl | Cc1ncccc1N(C)C | Cc1n[c]ccc1N(C)C + [H] | 4.664 |
| methoxycarbonyl | COC(=O)c1ncccc1N(C)C | COC(=O)c1n[c]ccc1N(C)C + [H] | 4.700 |
| chloro | CN(C)c1cccnc1Cl | CN(C)c1cc[c]nc1Cl + [H] | 4.724 |
| dimethylamino | CN(C)c1cccnc1N(C)C | CN(C)c1cc[c]nc1N(C)C + [H] | 4.669 |
| bromo | CN(C)c1cccnc1Br | CN(C)c1cc[c]nc1Br + [H] | 4.723 |

| substituent | molecule | product | bond dissociation enthalpy (eV) |
| --- | --- | --- | --- |
| H | CCc1cccc(CN)c1 | [CH2]C + NCc1c[c]ccc1 | 4.424 |
| aminomethyl | NCCCc1cccc(CN)c1 | [CH2]CCN + NCc1c[c]ccc1 | 4.479 |
| fluoro | NCc1cccc(CCF)c1 | NCc1c[c]ccc1 + [CH2]CF | 4.491 |
| ethynyl | C#CCCc1cccc(CN)c1 | C#CC[CH2] + NCc1c[c]ccc1 | 4.494 |
| carboxy | NCc1cccc(CCC(=O)O)c1 | NCc1c[c]ccc1 + [CH2]CC(=O)O | 4.473 |
| acetoxy | CC(=O)OCCc1cccc(CN)c1 | [CH2]COC(C)=O + NCc1c[c]ccc1 | 4.544 |
| chloro | NCc1cccc(CCCl)c1 | NCc1c[c]ccc1 + [CH2]CCl | 4.450 |
| hydroxy | NCc1cccc(CCO)c1 | NCc1c[c]ccc1 + [CH2]CO | 4.509 |
| tert-butyl | CC(C)(C)CCc1cccc(CN)c1 | [CH2]CC(C)(C)C + NCc1c[c]ccc1 | 4.433 |
| acetamido | CC(=O)NCCc1cccc(CN)c1 | [CH2]CNC(C)=O + NCc1c[c]ccc1 | 4.575 |
| formyl | NCc1cccc(CCC=O)c1 | NCc1c[c]ccc1 + [CH2]CC=O | 4.443 |
| trifluoromethyl | NCc1cccc(CCC(F)(F)F)c1 | NCc1c[c]ccc1 + [CH2]CC(F)(F)F | 4.490 |
| cyclopropyl | NCc1cccc(CCC2CC2)c1 | NCc1c[c]ccc1 + [CH2]CC1CC1 | 4.466 |
| nitro | NCc1cccc(CC[N+](=O)[O-])c1 | NCc1c[c]ccc1 + [CH2]C[N+](=O)[O-] | 4.536 |
| methoxycarbonyl | COC(=O)CCc1cccc(CN)c1 | [CH2]CC(=O)OC + NCc1c[c]ccc1 | 4.487 |
| isopropyl | CC(C)CCc1cccc(CN)c1 | [CH2]CC(C)C + NCc1c[c]ccc1 | 4.457 |
| methylthio | CSCCc1cccc(CN)c1 | [CH2]CSC + NCc1c[c]ccc1 | 4.444 |
| acetyl | CC(=O)CCc1cccc(CN)c1 | [CH2]CC(C)=O + NCc1c[c]ccc1 | 4.469 |
| benzyl | NCc1cccc(CCCc2ccccc2)c1 | NCc1c[c]ccc1 + [CH2]CCc1ccccc1 | 4.495 |
| hydroxymethyl | NCc1cccc(CCCO)c1 | NCc1c[c]ccc1 + [CH2]CCO | 4.487 |

| substituent | molecule | product | bond dissociation enthalpy (eV) |
| --- | --- | --- | --- |
| acetamido | CC(=O)NN1CCC(OC(C)=O)CC1=O | CC(=O)NN1CC[C](OC(C)=O)CC1=O + [H] | 4.333 |
| aminomethyl | CC(=O)OC1CCN(CN)C(=O)C1 | CC(=O)O[C]1CCN(CN)C(=O)C1 + [H] | 4.312 |
| mercapto | CC(=O)OC1CCN(S)C(=O)C1 | CC(=O)O[C]1CCN(S)C(=O)C1 + [H] | 4.330 |
| cyano | CC(=O)OC1CCN(C#N)C(=O)C1 | CC(=O)O[C]1CCN(C#N)C(=O)C1 + [H] | 4.340 |
| fluoro | CC(=O)OC1CCN(F)C(=O)C1 | CC(=O)O[C]1CCN(F)C(=O)C1 + [H] | 4.340 |
| carboxy | CC(=O)OC1CCN(C(=O)O)C(=O)C1 | CC(=O)O[C]1CCN(C(=O)O)C(=O)C1 + [H] | 4.311 |
| methoxycarbonyl | COC(=O)N1CCC(OC(C)=O)CC1=O | COC(=O)N1CC[C](OC(C)=O)CC1=O + [H] | 4.289 |
| methylsulfonyl | CC(=O)OC1CCN(S(C)(=O)=O)C(=O)C1 | CC(=O)O[C]1CCN(S(C)(=O)=O)C(=O)C1 + [H] | 4.304 |
| H | CC(=O)OC1CCNC(=O)C1 | CC(=O)O[C]1CCNC(=O)C1 + [H] | 4.333 |
| hydroxymethyl | CC(=O)OC1CCN(CO)C(=O)C1 | CC(=O)O[C]1CCN(CO)C(=O)C1 + [H] | 4.335 |
| amino | CC(=O)OC1CCN(N)C(=O)C1 | CC(=O)O[C]1CCN(N)C(=O)C1 + [H] | 4.332 |
| ethyl | CCN1CCC(OC(C)=O)CC1=O | CCN1CC[C](OC(C)=O)CC1=O + [H] | 4.321 |
| acetyl | CC(=O)OC1CCN(C(C)=O)C(=O)C1 | CC(=O)O[C]1CCN(C(C)=O)C(=O)C1 + [H] | 4.279 |
| formyl | CC(=O)OC1CCN(C=O)C(=O)C1 | CC(=O)O[C]1CCN(C=O)C(=O)C1 + [H] | 4.308 |
| tert-butyl | CC(=O)OC1CCN(C(C)(C)C)C(=O)C1 | CC(=O)O[C]1CCN(C(C)(C)C)C(=O)C1 + [H] | 4.301 |
| methoxy | CON1CCC(OC(C)=O)CC1=O | CON1CC[C](OC(C)=O)CC1=O + [H] | 4.335 |
| isopropyl | CC(=O)OC1CCN(C(C)C)C(=O)C1 | CC(=O)O[C]1CCN(C(C)C)C(=O)C1 + [H] | 4.313 |
| cyclopropyl | CC(=O)OC1CCN(C2CC2)C(=O)C1 | CC(=O)O[C]1CCN(C2CC2)C(=O)C1 + [H] | 4.323 |
| benzyl | CC(=O)OC1CCN(Cc2ccccc2)C(=O)C1 | CC(=O)O[C]1CCN(Cc2ccccc2)C(=O)C1 + [H] | 4.352 |
| hydroxy | CC(=O)OC1CCN(O)C(=O)C1 | CC(=O)O[C]1CCN(O)C(=O)C1 + [H] | 4.335 |